**Computed tautomeric equilibria (gas phase, 298.15 K, ±0.02 eV)**

tautomer A: tautomer B, ΔH (A to B) (eV), ΔG (A to B) (eV)
- CN(CS)C(=O)CC(F)(F)F: CN(CS)C(O)=CC(F)(F)F, 0.802, 0.803
- CN(CS)C(=O)CCN: CN(CS)C(O)=CCN, 0.787, 0.816